Calculated reaction enthalpies from bond strengths (gas phase, 298.15 K, bond dissociation enthalpies in kJ/mol, from a machine-learned potential, ±3 kJ/mol):

COC(=O)C(=O)Cc1ccc(F)cc1 + Cl (hydrogen chloride) -> COC(=O)C(=O)Cl + Cc1ccc(F)cc1; broken C-C in COC(=O)C(=O)Cc1ccc(F)cc1 306, Cl-H in Cl (hydrogen chloride) 431; formed C-Cl in COC(=O)C(=O)Cl 333, C-H in Cc1ccc(F)cc1 375; ΔH 737 - 708 = 29 kJ/mol